# Conformers of C1C[C@@H]2CS[C@H]3SCS[C@]23OCS1 (computed, isolated molecules, atoms numbered as in the SMILES, hydrogens last, machine-learned potential, ±0.1 kcal/mol)

{"conformer": "1", "shape": "differs in other angles", "energy_above_the_lowest_kcal_per_mol": 0.00}
{"conformer": "2", "shape": "differs in other angles", "energy_above_the_lowest_kcal_per_mol": 3.37}